Conformers of C=C[C@]1(CO[C@H]2CCC[C@@H]3SC[C@H]4CC[C@@H]4[C@@H]23)SCC[C@H]1OC, computed (gas phase, atoms numbered as in the SMILES, hydrogens last, ±0.1 kcal/mol):

conformer	shape	energy above the lowest (kcal/mol)
1	C1-C2-C3-C4 9°; C2-C3-C4-O5 58°; C3-C4-O5-C6 174°; C4-O5-C6-C7 134°; C20-C21-O22-C23 -167°; O5 on C6 axial; S11 on C10 equatorial; C16 on C17 equatorial; C9 on C10 equatorial; C14 on C13 equatorial; C15 on C16 equatorial; C6 on C17 equatorial	0.00
2	C1-C2-C3-C4 8°; C2-C3-C4-O5 -66°; C3-C4-O5-C6 -114°; C4-O5-C6-C7 147°; C20-C21-O22-C23 -160°; O5 on C6 axial; S11 on C10 equatorial; C16 on C17 equatorial; C9 on C10 equatorial; C14 on C13 equatorial; C15 on C16 equatorial; C6 on C17 equatorial	1.79
3	C1-C2-C3-C4 121°; C2-C3-C4-O5 46°; C3-C4-O5-C6 172°; C4-O5-C6-C7 140°; C20-C21-O22-C23 -75°; O5 on C6 axial; S11 on C10 equatorial; C16 on C17 equatorial; C9 on C10 equatorial; C14 on C13 equatorial; C15 on C16 equatorial; C6 on C17 equatorial	1.92
4	C1-C2-C3-C4 -137°; C2-C3-C4-O5 48°; C3-C4-O5-C6 176°; C4-O5-C6-C7 69°; C20-C21-O22-C23 -154°; O5 on C6 axial; S11 on C10 equatorial; C16 on C17 equatorial; C9 on C10 equatorial; C14 on C13 equatorial; C15 on C16 equatorial; C6 on C17 equatorial	2.64
5	C1-C2-C3-C4 131°; C2-C3-C4-O5 -58°; C3-C4-O5-C6 -176°; C4-O5-C6-C7 67°; C20-C21-O22-C23 -76°	6.36